Computed conformers (gas phase, atoms numbered as in the SMILES, hydrogens last, from a machine-learned potential, ±0.1 kcal/mol)

CP(C)c1nc(CN)c(N)cc1OCC(F)(F)F

conformer: shape | relative energy (kcal/mol)
- 1: C1-P2-C4-N5 114°; N5-C6-C7-N8 123°; C6-C7-N8-H27 -65°; C6-C9-N10-H29 165°; C11-C12-O13-C14 -1°; hydrogen bond N10-H···N8 2.14 Å | 0.00
- 2: C1-P2-C4-N5 58°; N5-C6-C7-N8 123°; C6-C7-N8-H27 -66°; C6-C9-N10-H29 166°; C11-C12-O13-C14 112°; hydrogen bond N10-H···N8 2.14 Å | 0.52
- 3: C1-P2-C4-N5 11°; N5-C6-C7-N8 124°; C6-C7-N8-H27 -65°; C6-C9-N10-H29 34°; C11-C12-O13-C14 -18°; hydrogen bond N10-H···N8 2.13 Å | 1.15
- 4: C1-P2-C4-N5 -110°; N5-C6-C7-N8 123°; C6-C7-N8-H27 -65°; C6-C9-N10-H29 165°; C11-C12-O13-C14 -50°; hydrogen bond N10-H···N8 2.13 Å | 1.61
- 5: C1-P2-C4-N5 10°; N5-C6-C7-N8 125°; C6-C7-N8-H27 -66°; C6-C9-N10-H29 165°; C11-C12-O13-C14 51°; hydrogen bond N10-H···N8 2.13 Å | 1.64

CP(C)c1nc(F)oc1[N+](=O)[O-]

- 1: C1-P2-C4-N5 -12°; O8-C9-N10-O11 179° | 0.00
- 2: C1-P2-C4-N5 129°; O8-C9-N10-O11 -1° | 3.72